## Computed isomers (isolated molecules, 298.15 K)

### C14H11NO3 (±0.012 eV)

isomer                                   enthalpy above the lowest of these (eV)
O=[N+]([O-])c1ccc(-c2cccc(/C=C\O)c2)cc1  0.000
O=[N+]([O-])c1ccc(-c2cccc(/C=C/O)c2)cc1  0.019

### C10H10N2O4 (±0.011 eV)

isomer                               enthalpy above the lowest of these (eV)
Cc1ccc(/C=N/OC(=O)C[N+](=O)[O-])cc1  0.000
Cc1ccc(/C=N\OC(=O)C[N+](=O)[O-])cc1  0.106

### C13H19NO (±0.03 eV)

isomer                             enthalpy above the lowest of these (eV)
Cc1ccc(COC(=N)CC(C)C)cc1           0.000
CC(C)[C@@H]1CN(c2ccccc2)CCO1       0.513
C=C[C@H](C[C@H](C=C)N(C)C)c1ccco1  2.461

### C6H11NO2Si (±0.009 eV)

isomer                    enthalpy above the lowest of these (eV)
CC(=O)C/C=N/C(=O)C[SiH3]  0.000
CC(=O)C/C=N\C(=O)C[SiH3]  0.032

### C12H19N3O (±0.011 eV)

isomer                                    enthalpy above the lowest of these (eV)
OCC[C@@H]1CCc2[nH]cnc2[C@H]2CCN[C@@H]12   0.000
OCC[C@@H]1CCc2[nH]cnc2[C@@H]2CCN[C@@H]12  0.002
OCC[C@@H]1CCc2[nH]cnc2[C@@H]2CCN[C@H]12   0.045
OCC[C@@H]1CCc2[nH]cnc2[C@H]2CCN[C@H]12    0.113

### C8H12N2O2 (±0.01 eV)

isomer                 enthalpy above the lowest of these (eV)
CC(=O)OCN(C)/C=C/CC#N  0.000
CC(=O)OCN(C)/C=C\CC#N  0.185

### C9H7F3O4 (±0.011 eV)

isomer                               enthalpy above the lowest of these (eV)
O=C(/C=C/[C@@H](O)OC(F)(F)F)c1ccco1  0.000
O=C(/C=C\[C@@H](O)OC(F)(F)F)c1ccco1  0.017

### C10H14N2O2 (±0.03 eV)

isomer                       enthalpy above the lowest of these (eV)
CC(=O)N[C@@](N)(O)Cc1ccccc1  0.000
c1cc(CO[C@@H]2CCCOC2)cnn1    3.028